Relaxed molecules, computed positions (Å). Atoms in the order of the SMILES, hydrogens last

C[S@](=O)C[C@H](Cl)C1CCC1

Double bond: S2=O3

Angles: C1–S2–O3 107°, C1–S2–C4 95°, O3–S2–C4 106°, S2–C4–C5 111°, C4–C5–Cl6 107°, C4–C5–C7 115°, Cl6–C5–C7 109°, C5–C7–C8 118°, C5–C7–C10 119°, C8–C7–C10 88°, C7–C8–C9 88°, C8–C9–C10 88°, C7–C10–C9 88°

C5 [C@H]: H16, Cl6, C7 anticlockwise seen from C4

23
C[S@](=O)C[C@H](Cl)C1CCC1
C -1.480 -3.329 0.214
S -1.093 -1.692 -0.411
O -0.516 -1.870 -1.766
C 0.316 -1.420 0.700
C 1.119 -0.211 0.258
Cl 2.626 -0.187 1.249
C 0.423 1.118 0.408
C 1.186 2.378 -0.051
C -0.145 2.935 -0.595
C -0.696 1.494 -0.603
H -2.314 -3.702 -0.374
H -0.609 -3.968 0.080
H -1.763 -3.260 1.263
H 0.935 -2.317 0.653
H -0.069 -1.288 1.714
H 1.448 -0.351 -0.770
H 0.071 1.237 1.436
H 1.872 2.128 -0.860
H 1.721 2.946 0.706
H -0.652 3.547 0.149
H -0.122 3.471 -1.540
H -0.528 1.005 -1.564
H -1.727 1.335 -0.299

C#CCP(=O)(O)O

Double bond: P4=O5
Triple bond: C1#C2

Angles: C1–C2–C3 178°, C2–C3–P4 111°, C3–P4–O5 116°, C3–P4–O6 105°, C3–P4–O7 100°, O5–P4–O6 115°, O5–P4–O7 116°, O6–P4–O7 102°

12
C#CCP(=O)(O)O
C -0.681 -0.005 -2.613
C -0.097 0.343 -1.618
C 0.588 0.726 -0.391
P -0.145 -0.083 1.042
O -1.504 0.314 1.387
O 0.042 -1.637 0.777
O 0.973 0.212 2.124
H -1.193 -0.295 -3.496
H 0.522 1.801 -0.228
H 1.643 0.452 -0.435
H -0.765 -2.028 0.433
H 0.617 0.197 3.016

COCCC(=O)OCc1cccs1

Double bond: C5=O6
Aromatic bonds: C9:C10, C9:S13, C10:C11, C11:C12, C12:S13

Angles: C1–O2–C3 111°, O2–C3–C4 107°, C3–C4–C5 112°, C4–C5–O6 125°, C4–C5–O7 111°, O6–C5–O7 124°, C5–O7–C8 115°, O7–C8–C9 112°, C8–C9–C10 128°, C8–C9–S13 121°, C10–C9–S13 111°, C9–C10–C11 113°, C10–C11–C12 112°, C11–C12–S13 112°, C9–S13–C12 92°

25
COCCC(=O)OCc1cccs1
C 0.463 -4.197 2.281
O 0.446 -3.595 1.008
C 0.694 -2.209 1.092
C 0.619 -1.654 -0.311
C 0.877 -0.176 -0.344
O 1.133 0.508 0.615
O 0.791 0.299 -1.600
C 0.953 1.727 -1.731
C -0.306 2.458 -1.414
C -0.657 3.048 -0.230
C -1.951 3.631 -0.271
C -2.559 3.467 -1.484
S -1.563 2.611 -2.578
H 0.277 -5.257 2.142
H -0.314 -3.775 2.925
H 1.433 -4.061 2.769
H 1.681 -2.022 1.528
H -0.045 -1.724 1.736
H 1.345 -2.150 -0.956
H -0.362 -1.844 -0.745
H 1.750 2.059 -1.070
H 1.249 1.867 -2.766
H -0.010 3.041 0.633
H -2.410 4.146 0.559
H -3.534 3.805 -1.790

Fc1cccc(CCCl)c1

Aromatic bonds: C2:C3, C2:C10, C3:C4, C4:C5, C5:C6, C6:C10

Angles: F1–C2–C3 119°, F1–C2–C10 119°, C3–C2–C10 123°, C2–C3–C4 118°, C3–C4–C5 121°, C4–C5–C6 121°, C5–C6–C7 121°, C5–C6–C10 119°, C7–C6–C10 120°, C6–C7–C8 110°, C7–C8–Cl9 111°, C2–C10–C6 119°

18
Fc1cccc(CCCl)c1
F 2.935 -1.829 0.238
C 1.838 -1.242 -0.270
C 1.755 -1.056 -1.637
C 0.611 -0.452 -2.145
C -0.412 -0.049 -1.294
C -0.311 -0.247 0.083
C -1.395 0.232 1.010
C -1.116 1.663 1.440
Cl -2.394 2.260 2.535
C 0.836 -0.851 0.598
H 2.564 -1.380 -2.274
H 0.519 -0.296 -3.210
H -1.301 0.414 -1.701
H -2.364 0.191 0.514
H -1.450 -0.402 1.895
H -1.089 2.334 0.586
H -0.176 1.736 1.980
H 0.951 -1.029 1.659

CN(/C=C\C=O)CCCO

Double bonds: C3=C4, C5=O6

Angles: C1–N2–C3 120°, C1–N2–C7 116°, C3–N2–C7 125°, N2–C3–C4 133°, C3–C4–C5 133°, C4–C5–O6 129°, N2–C7–C8 113°, C7–C8–C9 112°, C8–C9–O10 113°

C3=C4 Z: N2 and C5 on the same side

23
CN(/C=C\C=O)CCCO
C -0.365 -2.072 1.444
N -0.562 -1.134 0.357
C -1.793 -0.925 -0.120
C -2.313 -0.018 -1.016
C -1.814 1.222 -1.542
O -0.770 1.809 -1.271
C 0.641 -0.498 -0.159
C 1.162 0.616 0.736
C 2.354 1.324 0.110
O 2.093 1.787 -1.199
H -0.082 -1.556 2.362
H -1.285 -2.623 1.627
H 0.426 -2.776 1.186
H -2.508 -1.640 0.272
H -3.339 -0.222 -1.290
H -2.518 1.701 -2.243
H 1.398 -1.282 -0.260
H 0.425 -0.113 -1.147
H 1.463 0.221 1.710
H 0.356 1.333 0.898
H 2.660 2.149 0.761
H 3.201 0.640 0.031
H 1.169 2.064 -1.244

C=CC/C=C/C=C/C=C/B(O)O

Double bonds: C1=C2, C4=C5, C6=C7, C8=C9

Angles: C1–C2–C3 124°, C2–C3–C4 112°, C3–C4–C5 125°, C4–C5–C6 124°, C5–C6–C7 124°, C6–C7–C8 123°, C7–C8–C9 125°, C8–C9–B10 124°, C9–B10–O11 124°, C9–B10–O12 118°, O11–B10–O12 118°

C4=C5 E: C3 and C6 on opposite sides
C6=C7 E: C5 and C8 on opposite sides
C8=C9 E: C7 and B10 on opposite sides

25
C=CC/C=C/C=C/C=C/B(O)O
C -2.863 -4.394 2.185
C -2.635 -3.481 1.243
C -1.371 -3.396 0.437
C -0.648 -2.107 0.683
C -0.392 -1.187 -0.258
C 0.300 0.056 0.007
C 0.571 0.985 -0.931
C 1.266 2.220 -0.644
C 1.566 3.166 -1.555
B 2.317 4.490 -1.235
O 2.725 4.864 0.018
O 2.589 5.336 -2.265
H -3.786 -4.407 2.745
H -2.130 -5.157 2.413
H -3.385 -2.725 1.038
H -1.600 -3.477 -0.628
H -0.728 -4.240 0.702
H -0.333 -1.916 1.704
H -0.709 -1.368 -1.280
H 0.614 0.236 1.031
H 0.264 0.815 -1.958
H 1.552 2.354 0.398
H 1.264 2.984 -2.582
H 2.502 4.228 0.697
H 3.053 6.122 -1.965